Calculated bonds broken and formed (gas phase, 298.15 K, bond dissociation enthalpies in kJ/mol, from a machine-learned potential, ±2 kJ/mol):

C#CC(O)C=CF + chloromethane, CCl -> methane, C + C#CC(O)(Cl)C=CF; broken H-C in C#CC(O)C=CF 311.0, C-Cl in chloromethane, CCl 349.7; formed H-C in methane, C 438.0, C-Cl in C#CC(O)(Cl)C=CF 246.0; ΔH 660.7 - 684.0 = -23.3 kJ/mol

OCCc1nn[nH]n1 + hydrogen chloride, Cl -> OCCCl + c1nn[nH]n1; broken C-C in OCCc1nn[nH]n1 489.2, Cl-H in hydrogen chloride, Cl 431.1; formed C-Cl in OCCCl 360.0, C-H in c1nn[nH]n1 510.0; ΔH 920.3 - 870.0 = 50.3 kJ/mol

NCc1ccsn1 + chlorine, ClCl -> hydrogen chloride, Cl + NCc1nscc1Cl; broken H-C in NCc1ccsn1 486.1, Cl-Cl in chlorine, ClCl 242.0; formed H-Cl in hydrogen chloride, Cl 431.1, C-Cl in NCc1nscc1Cl 410.8; ΔH 728.1 - 841.9 = -113.8 kJ/mol

C=CCC(O)OC + hydrogen peroxide, OO -> COC(O)CO + vinyl alcohol, C=CO; broken C-C in C=CCC(O)OC 429.9, O-O in hydrogen peroxide, OO 209.5; formed C-O in COC(O)CO 407.8, C-O in vinyl alcohol, C=CO 458.8; ΔH 639.4 - 866.6 = -227.2 kJ/mol